# Tautomeric equilibria (calculated, isolated molecules, 298.15 K, machine-learned potential, ±1.5 kJ/mol)

| tautomer A | tautomer B | ΔH (A to B) (kJ/mol) | ΔG (A to B) (kJ/mol) | B at equilibrium (%) |
| --- | --- | --- | --- | --- |
| Oc1ncccn1 | O=c1nccc[nH]1 | 12.5 | 11.3 | 1 |
| C#CCc1cnc[nH]1 | C#CCc1c[nH]cn1 | -6.4 | -6.4 | 93 |
| C#Cc1cnc[nH]1 | C#Cc1c[nH]cn1 | 3.3 | 3.4 | 20 |
| C=CCc1cnc[nH]1 | C=CCc1c[nH]cn1 | 0.8 | 0.5 | 45 |
| CC#Cc1cnc[nH]1 | CC#Cc1c[nH]cn1 | 4.7 | 4.8 | 13 |
| CC(C)c1cnc[nH]1 | CC(C)c1c[nH]cn1 | -4.8 | -4.5 | 86 |
| CP(C)c1cnc[nH]1 | CP(C)c1c[nH]cn1 | -2.4 | -2.1 | 70 |
| ClCc1cnc[nH]1 | ClCc1c[nH]cn1 | -1.4 | -1.4 | 64 |
| Clc1cnc[nH]1 | Clc1c[nH]cn1 | -7.7 | -7.4 | 95 |
| FC(F)c1cnc[nH]1 | FC(F)c1c[nH]cn1 | -2.7 | -2.3 | 72 |
| Fc1cnc[nH]1 | Fc1c[nH]cn1 | -19.6 | -19.2 | >99 |
| N#CCc1cnc[nH]1 | N#CCc1c[nH]cn1 | -12.7 | -12.4 | >99 |